Acidities, computed (gas phase, 298.15 K, from a machine-learned potential, ±2 kJ/mol):

CC(=O)OC1CC(=O)N(C2CC2)C1:

ion formed	atom	deprotonation enthalpy (kJ/mol)
[CH2-]C(=O)OC1CC(=O)N(C2CC2)C1	C	1518.3

CC(=O)OC1CC(=O)N(N(C)C)C1:

ion formed	atom	deprotonation enthalpy (kJ/mol)
[CH2-]C(=O)OC1CC(=O)N(N(C)C)C1	C	1520.3